## Proton affinities, calculated (isolated molecules, 298.15 K, from a machine-learned potential, ±0.5 kcal/mol)

### CC(=O)CC(O)C1CO1

ion formed: atom; proton affinity (kcal/mol)
CC(=[OH+])CC(O)C1CO1: O; 203.4

### CC(=O)CC(O)CCO

CC(=O)CC([OH2+])CCO: O; 215.6
CC(=[OH+])CC(O)CCO: O; 212.9
CC(=O)CC(O)CC[OH2+]: O; 210.6

### CC(=O)CC(O)CCl

CC(=[OH+])CC(O)CCl: O; 205.5

### CC(=O)CC(O)CF

CC(=[OH+])CC(O)CF: O; 206.7